Bonds broken and formed (computed, gas phase, 298.15 K, bond dissociation enthalpies in kcal/mol, from a machine-learned potential, ±0.5 kcal/mol):

CCCC(F)C1CO1 + O -> OC(F)C1CO1 + CCC; broken C-C in CCCC(F)C1CO1 90.5, O-H in O 118.6; formed C-O in OC(F)C1CO1 104.2, C-H in CCC 101.4; ΔH 209.1 - 205.6 = 3.5 kcal/mol

CN(C)C(F)CCC(=O)O + C -> CC(=O)O + CCC(F)N(C)C; broken C-C in CN(C)C(F)CCC(=O)O 93.5, C-H in C 104.7; formed C-C in CC(=O)O 93.8, C-H in CCC(F)N(C)C 101.4; ΔH 198.2 - 195.2 = 3.0 kcal/mol

CN(C)CC(F)C(C)(C)C + Cl -> CN(C)CC(Cl)C(C)(C)C + F; broken C-F in CN(C)CC(F)C(C)(C)C 113.6, Cl-H in Cl 103.0; formed C-Cl in CN(C)CC(Cl)C(C)(C)C 82.9, F-H in F 136.3; ΔH 216.6 - 219.2 = -2.6 kcal/mol

COC(=O)C(F)C[N+](=O)[O-] + C -> CC + O=C(O)C(F)C[N+](=O)[O-]; broken C-O in COC(=O)C(F)C[N+](=O)[O-] 91.2, C-H in C 104.7; formed C-C in CC 90.0, O-H in O=C(O)C(F)C[N+](=O)[O-] 112.0; ΔH 195.9 - 202.0 = -6.1 kcal/mol

COC(=O)C(F)Cc1ccc(C(F)(F)F)cc1 + C -> COC(C)=O + FCCc1ccc(C(F)(F)F)cc1; broken C-C in COC(=O)C(F)Cc1ccc(C(F)(F)F)cc1 91.7, C-H in C 104.7; formed C-C in COC(C)=O 94.5, C-H in FCCc1ccc(C(F)(F)F)cc1 99.9; ΔH 196.4 - 194.4 = 2.0 kcal/mol